## Computed proton affinities (isolated molecules, 298.15 K, machine-learned potential, ±2 kJ/mol)

### CCC(N)C(=O)NCC#N

ion formed	atom	proton affinity (kJ/mol)
CCC([NH3+])C(=O)NCC#N	N	906
CCC(N)C(=[OH+])NCC#N	O	890

### CCCOC(=O)C(N)N

ion formed	atom	proton affinity (kJ/mol)
CCCOC(=O)C(N)[NH3+]	N	928
CCCOC(=[OH+])C(N)N	O	884

### NC(=O)CCC=O

ion formed	atom	proton affinity (kJ/mol)
NC(=[OH+])CCC=O	O	907

### CC(=O)Oc1cccc(C(C)(C)C)c1

ion formed	atom	proton affinity (kJ/mol)
CC(=[OH+])Oc1cccc(C(C)(C)C)c1	O	851
CC(=O)[OH+]c1cccc(C(C)(C)C)c1	O	771

### O=CCC=CC(=O)CO

ion formed	atom	proton affinity (kJ/mol)
O=CCC=CC(=[OH+])CO	O	858